## Conformers of COP(OC)OCN(C)C, calculated (isolated molecules, atoms numbered as in the SMILES, hydrogens last, ±0.1 kcal/mol)

| conformer | shape | energy above the lowest (kcal/mol) |
| --- | --- | --- |
| 1 | C1-O2-P3-O4 -47°; O2-P3-O4-C5 176°; O2-P3-O6-C7 98°; P3-O6-C7-N8 118°; O6-C7-N8-C9 -67° | 0.00 |
| 2 | C1-O2-P3-O4 54°; O2-P3-O4-C5 84°; O2-P3-O6-C7 -178°; P3-O6-C7-N8 138°; O6-C7-N8-C9 63° | 0.40 |
| 3 | C1-O2-P3-O4 50°; O2-P3-O4-C5 79°; O2-P3-O6-C7 -84°; P3-O6-C7-N8 -170°; O6-C7-N8-C9 64° | 1.27 |
| 4 | C1-O2-P3-O4 50°; O2-P3-O4-C5 151°; O2-P3-O6-C7 -159°; P3-O6-C7-N8 -70°; O6-C7-N8-C9 -64° | 1.63 |
| 5 | C1-O2-P3-O4 -51°; O2-P3-O4-C5 -92°; O2-P3-O6-C7 -164°; P3-O6-C7-N8 -49°; O6-C7-N8-C9 167° | 2.26 |